Relaxed molecules, calculated positions (Å). Atoms in no particular order

19
C6H7F3O3
O -0.18 2.28 1.09
C 0.91 2.18 1.87
H 1.64 -2.62 -0.51
C -0.57 1.08 -0.87
H -1.89 -1.71 -1.79
F 1.12 3.35 2.42
O -0.62 -2.60 0.60
H 1.47 -0.87 -0.72
H 0.98 -1.93 -2.03
C -0.34 -1.90 -0.34
C -1.44 -1.08 -1.01
C -0.57 1.09 0.46
H -2.21 -0.84 -0.27
O -0.97 0.08 -1.67
F 0.76 1.27 2.83
H -0.88 0.30 1.12
H -0.23 1.94 -1.42
C 1.03 -1.84 -0.94
F 1.99 1.83 1.18

SMILES: CC(=O)CO/C=C/OC(F)(F)F

---

20
C7H11NO
C 0.61 0.47 1.78
H -0.28 2.34 2.51
H 1.56 0.35 -0.68
H -1.09 -0.21 0.67
N 0.92 -1.58 -0.34
H -0.53 1.41 0.26
H 1.59 -1.95 -1.00
H 0.69 1.42 3.77
H 0.54 -0.34 -2.79
C -2.42 -1.27 -2.05
H -3.35 -1.79 -2.08
H 0.99 -0.48 2.14
C -0.20 0.40 0.51
C 0.45 1.57 2.72
H 0.08 -2.14 -0.43
O 1.56 1.53 1.83
C -1.38 -0.67 -2.04
H -0.25 1.09 -2.16
C -0.10 0.03 -1.98
C 0.61 -0.18 -0.63

SMILES: C#CC[C@H](N)C[C@@H]1CO1

---

19
C5H7NO6
O 1.18 -1.21 -3.59
N 0.99 -0.24 -2.90
C 0.95 0.38 0.12
H 1.99 0.11 -0.08
O 1.76 0.69 -2.70
H -1.58 0.82 3.72
H -1.28 -1.78 -2.07
C -0.66 0.35 3.39
H -0.62 0.89 -2.19
O -1.27 -0.98 -2.62
C -0.48 0.58 1.92
C -0.34 -0.15 -2.11
O -1.30 1.02 1.16
H 0.79 1.42 -0.18
O -0.40 -1.57 -0.23
H 0.19 0.73 3.94
O 0.76 0.21 1.51
C 0.04 -0.53 -0.66
H -0.72 -0.73 3.56

SMILES: CC(=O)OCC(=O)[C@H](O)[N+](=O)[O-]

---

26
C11H14O
H -1.68 -3.21 -1.29
C -1.05 -2.33 -1.24
C 0.58 0.06 -1.76
H 1.29 0.66 -2.33
H 2.47 0.72 -0.22
C 1.89 1.28 0.49
C -1.47 1.25 -1.02
H -1.00 1.70 1.79
C 0.53 -1.61 2.47
H 0.43 -0.55 2.72
C -0.47 -2.05 0.03
C -0.19 2.29 1.36
H -1.48 -2.03 -3.26
C 0.57 1.49 0.34
H -2.00 0.84 -1.87
H 2.42 1.69 1.34
H -0.63 3.18 0.92
C -0.18 0.96 -0.81
O -0.25 -0.55 -2.74
H 1.58 -1.87 2.51
H 0.00 -2.19 3.22
H 1.12 -0.70 -1.21
H -2.02 1.89 -0.35
H 0.48 2.60 2.17
C -0.94 -1.66 -2.40
C -0.03 -1.87 1.14

SMILES: C=C(C)C(=C)CO/C=C\C#CC